Calculated bond strengths (isolated molecules, 298.15 K, ±0.6 kcal/mol)

CC(C[Si](C)(C)C)OC(=O)CCc1ccccc1

bond,radicals formed,bond dissociation enthalpy (kcal/mol)
C-H,CC(C[Si](C)(C)C)OC(=O)CCc1cc[c]cc1 + [H] (hydrogen atom),112.9
C-H,CC(C[Si](C)(C)C)OC(=O)CCc1c[c]ccc1 + [H] (hydrogen atom),112.5
C-H,CC(C[Si](C)(C)C)OC(=O)CCc1[c]cccc1 + [H] (hydrogen atom),111.9
C-C,[CH2]CC(=O)OC(C)C[Si](C)(C)C + [c]1ccccc1 (phenyl radical),103.2
C-H,[CH2]C(C[Si](C)(C)C)OC(=O)CCc1ccccc1 + [H] (hydrogen atom),101.7
C-O,CC([O])C[Si](C)(C)C + O=[C]CCc1ccccc1,101.3
C-H,[CH2][Si](C)(C)CC(C)OC(=O)CCc1ccccc1 + [H] (hydrogen atom),99.0
C-H,CC([CH][Si](C)(C)C)OC(=O)CCc1ccccc1 + [H] (hydrogen atom),96.9
C-H,C[C](C[Si](C)(C)C)OC(=O)CCc1ccccc1 + [H] (hydrogen atom),96.2
C-H,CC(C[Si](C)(C)C)OC(=O)[CH]Cc1ccccc1 + [H] (hydrogen atom),94.4
C-C,CC(C[Si](C)(C)C)O[C]=O + [CH2]Cc1ccccc1,93.6
C-Si,CC(C[Si](C)C)OC(=O)CCc1ccccc1 + [CH3] (methyl radical),92.6
C-Si,[CH2]C(C)OC(=O)CCc1ccccc1 + C[Si](C)C,91.4
C-O,C[CH]C[Si](C)(C)C + [O]C(=O)CCc1ccccc1,89.5
C-C,C[CH]OC(=O)CCc1ccccc1 + [CH2][Si](C)(C)C,87.0
C-H,CC(C[Si](C)(C)C)OC(=O)C[CH]c1ccccc1 + [H] (hydrogen atom),86.7
C-C,[CH3] (methyl radical) + C[Si](C)(C)C[CH]OC(=O)CCc1ccccc1,85.7
C-C,[CH2]C(=O)OC(C)C[Si](C)(C)C + [CH2]c1ccccc1 (benzyl radical),74.2

CC(C[Si](C)(C)C)OC(=O)COC(F)(F)F

bond,radicals formed,bond dissociation enthalpy (kcal/mol)
C-F,CC(C[Si](C)(C)C)OC(=O)CO[C](F)F + [F] (fluorine atom),127.8
C-O,CC(C[Si](C)(C)C)OC(=O)C[O] + F[C](F)F,103.7
C-H,[CH2]C(C[Si](C)(C)C)OC(=O)COC(F)(F)F + [H] (hydrogen atom),102.9
C-O,CC([O])C[Si](C)(C)C + O=[C]COC(F)(F)F,101.9
C-H,[CH2][Si](C)(C)CC(C)OC(=O)COC(F)(F)F + [H] (hydrogen atom),101.3
C-H,C[C](C[Si](C)(C)C)OC(=O)COC(F)(F)F + [H] (hydrogen atom),97.7
C-H,CC([CH][Si](C)(C)C)OC(=O)COC(F)(F)F + [H] (hydrogen atom),97.7
C-Si,CC(C[Si](C)C)OC(=O)COC(F)(F)F + [CH3] (methyl radical),93.1
C-H,CC(C[Si](C)(C)C)OC(=O)[CH]OC(F)(F)F + [H] (hydrogen atom),92.4
C-Si,[CH2]C(C)OC(=O)COC(F)(F)F + C[Si](C)C,92.3
C-O,C[CH]C[Si](C)(C)C + [O]C(=O)COC(F)(F)F,92.2
C-O,[CH2]C(=O)OC(C)C[Si](C)(C)C + [O]C(F)(F)F,90.5
C-C,CC(C[Si](C)(C)C)O[C]=O + [CH2]OC(F)(F)F,89.2
C-C,[CH3] (methyl radical) + C[Si](C)(C)C[CH]OC(=O)COC(F)(F)F,88.5
C-C,C[CH]OC(=O)COC(F)(F)F + [CH2][Si](C)(C)C,87.9

CC(Cc1ccc(C#N)cc1)OC(=O)CC(N)=O

bond,radicals formed,bond dissociation enthalpy (kcal/mol)
C-C,CC(Cc1cc[c]cc1)OC(=O)CC(N)=O + [C]#N,132.3
C-H,CC(Cc1c[c]c(C#N)cc1)OC(=O)CC(N)=O + [H] (hydrogen atom),114.5
N-H,CC(Cc1ccc(C#N)cc1)OC(=O)CC([NH])=O + [H] (hydrogen atom),114.4
C-H,CC(Cc1[c]cc(C#N)cc1)OC(=O)CC(N)=O + [H] (hydrogen atom),113.1
C-C,[CH2]C(C)OC(=O)CC(N)=O + N#Cc1cc[c]cc1,104.7
C-H,[CH2]C(Cc1ccc(C#N)cc1)OC(=O)CC(N)=O + [H] (hydrogen atom),103.2
C-O,CC([O])Cc1ccc(C#N)cc1 + NC(=O)C[C]=O,102.9
C-N,CC(Cc1ccc(C#N)cc1)OC(=O)C[C]=O + [NH2] (amino radical),101.6
C-H,C[C](Cc1ccc(C#N)cc1)OC(=O)CC(N)=O + [H] (hydrogen atom),99.5
C-O,C[CH]Cc1ccc(C#N)cc1 + NC(=O)CC([O])=O,93.5
C-H,CC(Cc1ccc(C#N)cc1)OC(=O)[CH]C(N)=O + [H] (hydrogen atom),92.9
C-C,[CH3] (methyl radical) + N#Cc1ccc(C[CH]OC(=O)CC(N)=O)cc1,91.2
C-C,CC(Cc1ccc(C#N)cc1)O[C]=O + [CH2]C(N)=O,90.7
C-H,CC([CH]c1ccc(C#N)cc1)OC(=O)CC(N)=O + [H] (hydrogen atom),89.0
C-C,[CH2]C(=O)OC(C)Cc1ccc(C#N)cc1 + N[C]=O,83.8
C-C,C[CH]OC(=O)CC(N)=O + [CH2]c1ccc(C#N)cc1,77.0

CC(Cc1ccc(C#N)cc1)OC(=O)CCCO

bond,radicals formed,bond dissociation enthalpy (kcal/mol)
C-C,CC(Cc1cc[c]cc1)OC(=O)CCCO + [C]#N,134.2
C-H,CC(Cc1c[c]c(C#N)cc1)OC(=O)CCCO + [H] (hydrogen atom),114.3
C-H,CC(Cc1[c]cc(C#N)cc1)OC(=O)CCCO + [H] (hydrogen atom),113.8
O-H,CC(Cc1ccc(C#N)cc1)OC(=O)CCC[O] + [H] (hydrogen atom),105.3
C-C,[CH2]C(C)OC(=O)CCCO + N#Cc1cc[c]cc1,105.2
C-H,[CH2]C(Cc1ccc(C#N)cc1)OC(=O)CCCO + [H] (hydrogen atom),103.3
C-O,CC([O])Cc1ccc(C#N)cc1 + O=[C]CCCO,102.6
C-H,C[C](Cc1ccc(C#N)cc1)OC(=O)CCCO + [H] (hydrogen atom),99.9
C-H,CC(Cc1ccc(C#N)cc1)OC(=O)C[CH]CO + [H] (hydrogen atom),99.3
C-O,[CH2]CCC(=O)OC(C)Cc1ccc(C#N)cc1 + [OH] (hydroxyl radical),95.8
C-C,CC(Cc1ccc(C#N)cc1)O[C]=O + [CH2]CCO,95.4
C-H,CC(Cc1ccc(C#N)cc1)OC(=O)[CH]CCO + [H] (hydrogen atom),93.8
C-H,CC(Cc1ccc(C#N)cc1)OC(=O)CC[CH]O + [H] (hydrogen atom),93.6
C-O,C[CH]Cc1ccc(C#N)cc1 + [O]C(=O)CCCO,92.2
C-C,[CH3] (methyl radical) + N#Cc1ccc(C[CH]OC(=O)CCCO)cc1,90.7
C-H,CC([CH]c1ccc(C#N)cc1)OC(=O)CCCO + [H] (hydrogen atom),89.5
C-C,[CH2]CC(=O)OC(C)Cc1ccc(C#N)cc1 + [CH2]O,88.0
C-C,[CH2]C(=O)OC(C)Cc1ccc(C#N)cc1 + [CH2]CO,87.6
C-C,C[CH]OC(=O)CCCO + [CH2]c1ccc(C#N)cc1,77.4

CC(Cc1ccc(C#N)cc1)OC(=O)CS(C)=O

bond,radicals formed,bond dissociation enthalpy (kcal/mol)
C-C,CC(Cc1cc[c]cc1)OC(=O)CS(C)=O + [C]#N,134.8
C-H,CC(Cc1c[c]c(C#N)cc1)OC(=O)CS(C)=O + [H] (hydrogen atom),114.2
C-H,CC(Cc1[c]cc(C#N)cc1)OC(=O)CS(C)=O + [H] (hydrogen atom),112.7
C-C,[CH2]C(C)OC(=O)CS(C)=O + N#Cc1cc[c]cc1,106.9
C-O,CC([O])Cc1ccc(C#N)cc1 + CS(=O)C[C]=O,104.0
C-H,[CH2]C(Cc1ccc(C#N)cc1)OC(=O)CS(C)=O + [H] (hydrogen atom),103.6
C-H,[CH2]S(=O)CC(=O)OC(C)Cc1ccc(C#N)cc1 + [H] (hydrogen atom),102.3
C-H,C[C](Cc1ccc(C#N)cc1)OC(=O)CS(C)=O + [H] (hydrogen atom),99.1
C-H,CC(Cc1ccc(C#N)cc1)OC(=O)[CH]S(C)=O + [H] (hydrogen atom),98.1
C-O,C[CH]Cc1ccc(C#N)cc1 + CS(=O)CC([O])=O,95.4
C-C,CC(Cc1ccc(C#N)cc1)O[C]=O + [CH2]S(C)=O,93.5
C-C,[CH3] (methyl radical) + CS(=O)CC(=O)O[CH]Cc1ccc(C#N)cc1,93.2
C-H,CC([CH]c1ccc(C#N)cc1)OC(=O)CS(C)=O + [H] (hydrogen atom),91.9
C-C,C[CH]OC(=O)CS(C)=O + [CH2]c1ccc(C#N)cc1,79.2
C-S,CC(Cc1ccc(C#N)cc1)OC(=O)C[S]=O + [CH3] (methyl radical),56.6
C-S,[CH2]C(=O)OC(C)Cc1ccc(C#N)cc1 + C[S]=O,50.3

CC(Cc1ccc(F)cc1)OC(=O)CC1CO1

bond,radicals formed,bond dissociation enthalpy (kcal/mol)
C-F,CC(Cc1cc[c]cc1)OC(=O)CC1CO1 + [F] (fluorine atom),126.7
C-H,CC(Cc1c[c]c(F)cc1)OC(=O)CC1CO1 + [H] (hydrogen atom),114.9
C-H,CC(Cc1[c]cc(F)cc1)OC(=O)CC1CO1 + [H] (hydrogen atom),112.7
C-C,[CH2]C(C)OC(=O)CC1CO1 + Fc1cc[c]cc1,105.7
C-H,CC(Cc1ccc(F)cc1)OC(=O)CC1[CH]O1 + [H] (hydrogen atom),103.8
C-H,[CH2]C(Cc1ccc(F)cc1)OC(=O)CC1CO1 + [H] (hydrogen atom),103.2
C-H,CC(Cc1ccc(F)cc1)OC(=O)C[C]1CO1 + [H] (hydrogen atom),102.5
C-O,CC([O])Cc1ccc(F)cc1 + O=[C]CC1CO1,102.4
C-H,C[C](Cc1ccc(F)cc1)OC(=O)CC1CO1 + [H] (hydrogen atom),99.2
C-O,C[CH]Cc1ccc(F)cc1 + [O]C(=O)CC1CO1,93.0
C-H,CC(Cc1ccc(F)cc1)OC(=O)[CH]C1CO1 + [H] (hydrogen atom),93.0
C-C,[CH2]C(=O)OC(C)Cc1ccc(F)cc1 + [CH]1CO1,92.1
C-C,[CH3] (methyl radical) + O=C(CC1CO1)O[CH]Cc1ccc(F)cc1,91.1
C-C,CC(Cc1ccc(F)cc1)O[C]=O + [CH2]C1CO1,90.7
C-H,CC([CH]c1ccc(F)cc1)OC(=O)CC1CO1 + [H] (hydrogen atom),90.2
C-C,C[CH]OC(=O)CC1CO1 + [CH2]c1ccc(F)cc1,78.3

CC(Cc1ccc(F)cc1)OC(=O)CS

bond,radicals formed,bond dissociation enthalpy (kcal/mol)
C-F,CC(Cc1cc[c]cc1)OC(=O)CS + [F] (fluorine atom),126.6
C-H,CC(Cc1c[c]c(F)cc1)OC(=O)CS + [H] (hydrogen atom),115.1
C-H,CC(Cc1[c]cc(F)cc1)OC(=O)CS + [H] (hydrogen atom),112.9
C-C,[CH2]C(C)OC(=O)CS + Fc1cc[c]cc1,105.4
C-H,[CH2]C(Cc1ccc(F)cc1)OC(=O)CS + [H] (hydrogen atom),103.2
C-O,CC([O])Cc1ccc(F)cc1 + O=[C]CS,101.2
C-H,C[C](Cc1ccc(F)cc1)OC(=O)CS + [H] (hydrogen atom),99.3
C-O,C[CH]Cc1ccc(F)cc1 + [O]C(=O)CS,92.3
C-C,[CH3] (methyl radical) + O=C(CS)O[CH]Cc1ccc(F)cc1,91.2
C-H,CC([CH]c1ccc(F)cc1)OC(=O)CS + [H] (hydrogen atom),90.3
S-H,CC(Cc1ccc(F)cc1)OC(=O)C[S] + [H] (hydrogen atom),87.8
C-C,CC(Cc1ccc(F)cc1)O[C]=O + [CH2]S,85.5
C-H,CC(Cc1ccc(F)cc1)OC(=O)[CH]S + [H] (hydrogen atom),84.2
C-C,C[CH]OC(=O)CS + [CH2]c1ccc(F)cc1,78.3
C-S,[CH2]C(=O)OC(C)Cc1ccc(F)cc1 + [SH] (sulfanyl radical),69.4

CC(Cc1ccco1)OC(=O)CCCl

bond,radicals formed,bond dissociation enthalpy (kcal/mol)
C-H,CC(Cc1[c]cco1)OC(=O)CCCl + [H] (hydrogen atom),120.4
C-H,CC(Cc1c[c]co1)OC(=O)CCCl + [H] (hydrogen atom),119.7
C-H,CC(Cc1cc[c]o1)OC(=O)CCCl + [H] (hydrogen atom),119.6
C-C,[CH2]C(C)OC(=O)CCCl + [c]1ccco1,113.7
C-H,[CH2]C(Cc1ccco1)OC(=O)CCCl + [H] (hydrogen atom),103.4
C-O,CC([O])Cc1ccco1 + O=[C]CCCl,102.1
C-H,C[C](Cc1ccco1)OC(=O)CCCl + [H] (hydrogen atom),99.1
C-H,CC(Cc1ccco1)OC(=O)C[CH]Cl + [H] (hydrogen atom),98.6
C-H,CC(Cc1ccco1)OC(=O)[CH]CCl + [H] (hydrogen atom),95.9
C-O,C[CH]Cc1ccco1 + [O]C(=O)CCCl,93.3
C-C,CC(Cc1ccco1)O[C]=O + [CH2]CCl,92.3
C-C,[CH3] (methyl radical) + O=C(CCCl)O[CH]Cc1ccco1,91.9
C-H,CC([CH]c1ccco1)OC(=O)CCCl + [H] (hydrogen atom),87.9
C-C,[CH2]C(=O)OC(C)Cc1ccco1 + [CH2]Cl,85.6
C-Cl,[CH2]CC(=O)OC(C)Cc1ccco1 + [Cl] (chlorine atom),84.8
C-C,C[CH]OC(=O)CCCl + [CH2]c1ccco1,74.7